Conformers (calculated, isolated molecules, atoms numbered as in the SMILES, hydrogens last, machine-learned potential, ±0.1 kcal/mol):

C=C/C=N/c1ccc([N+](=O)[O-])cc1

conformer: shape | energy above the lowest (kcal/mol)
- 1: C1-C2-C3-N4 -180°; C3-N4-C5-C6 47°; C7-C8-N9-O10 -179° | 0.00
- 2: C1-C2-C3-N4 4°; C3-N4-C5-C6 47°; C7-C8-N9-O10 -180° | 2.65

CC(=O)OCC(=O)/N=C/[Si](C)(C)C

- 1: C1-C2-O4-C5 -175°; C2-O4-C5-C6 67°; O4-C5-C6-O7 16°; C5-C6-N8-C9 129°; N8-C9-Si10-C11 -128° | 0.00
- 2: C1-C2-O4-C5 174°; C2-O4-C5-C6 -69°; O4-C5-C6-O7 -13°; C5-C6-N8-C9 -131°; N8-C9-Si10-C11 -118° | 0.00
- 3: C1-C2-O4-C5 179°; C2-O4-C5-C6 67°; O4-C5-C6-O7 -164°; C5-C6-N8-C9 -118°; N8-C9-Si10-C11 -83° | 0.35

CC(C)(C(F)(F)F)[C@@]12CNC[C@@H]1CCO2

- 1: C1-C2-C4-F5 -56°; C1-C2-C8-C9 -174° | 0.00
- 2: C1-C2-C4-F5 74°; C1-C2-C8-C9 -174° | 0.69
- 3: C1-C2-C4-F5 -170°; C1-C2-C8-C9 -169° | 1.63